Bond lengths and angles of Nc1ccc(CC(=O)/C=C\CF)cc1 (computed, gas phase, atoms numbered as in the SMILES, hydrogens last)

bond: length (Å)
- N1-C2: 1.396
- C2:C3: 1.397
- C3:C4: 1.386
- C4:C5: 1.396
- C5-C6: 1.509
- C6-C7: 1.514
- C7=O8: 1.219
- C7-C9: 1.478
- C9=C10: 1.339
- C10-C11: 1.493
- C11-F12: 1.391
- C5:C13: 1.392
- C13:C14: 1.389
- C14:C2: 1.395
- N1-H15: 1.006
- N1-H16: 1.006
- C3-H17: 1.082
- C4-H18: 1.083
- C6-H19: 1.092
- C6-H20: 1.089
- C9-H21: 1.082
- C10-H22: 1.083
- C11-H23: 1.088
- C11-H24: 1.088
- C13-H25: 1.083
- C14-H26: 1.082

angle: value (degrees)
- N1-C2-C3: 120.6
- N1-C2-C14: 120.8
- C3-C2-C14: 118.6
- C2-C3-C4: 120.5
- C3-C4-C5: 121.2
- C4-C5-C6: 120.1
- C4-C5-C13: 118.0
- C6-C5-C13: 121.8
- C5-C6-C7: 110.2
- C6-C7-O8: 121.7
- C6-C7-C9: 116.7
- O8-C7-C9: 121.6
- C7-C9-C10: 122.5
- C9-C10-C11: 126.2